## Conformers (computed, gas phase, atoms numbered as in the SMILES, hydrogens last, ±0.1 kcal/mol)

### C[S@](=O)[C@H]1O[C@H]1OC(F)(F)F

conformer: shape | ΔE (kcal/mol)
1: C1-S2-C4-O5 -146°; O5-C6-O7-C8 -92°; C6-O7-C8-F9 58° | 0.00
2: C1-S2-C4-O5 -150°; O5-C6-O7-C8 -157°; C6-O7-C8-F9 60° | 1.32
3: C1-S2-C4-O5 70°; O5-C6-O7-C8 -90°; C6-O7-C8-F9 -61° | 2.49
4: C1-S2-C4-O5 -25°; O5-C6-O7-C8 -98°; C6-O7-C8-F9 176° | 2.87
5: C1-S2-C4-O5 -4°; O5-C6-O7-C8 -169°; C6-O7-C8-F9 -52° | 3.51

16
C[S@](=O)[C@H]1O[C@H]1OC(F)(F)F conformer 1, 0.00 kcal/mol
C 1.526 1.697 0.396
S 1.987 0.011 -0.033
O 3.189 0.100 -0.887
C 0.603 -0.203 -1.179
O 0.044 -1.521 -1.237
C -0.741 -0.491 -0.712
O -0.920 -0.482 0.675
C -2.021 -1.141 1.113
F -2.031 -2.410 0.730
F -2.025 -1.082 2.427
F -3.142 -0.579 0.656
H 0.593 1.682 0.955
H 2.333 2.082 1.014
H 1.443 2.289 -0.514
H 0.792 0.280 -2.133
H -1.630 -0.229 -1.270

16
C[S@](=O)[C@H]1O[C@H]1OC(F)(F)F conformer 2, 1.32 kcal/mol
C 0.405 1.668 1.243
S 1.751 0.568 0.778
O 2.944 1.416 0.577
C 1.086 0.269 -0.873
O 1.390 -1.020 -1.436
C 0.072 -0.748 -1.113
O -0.393 -1.491 -0.012
C -1.731 -1.646 0.046
F -2.214 -2.282 -1.021
F -2.364 -0.468 0.114
F -2.016 -2.341 1.124
H -0.522 1.101 1.314
H 0.672 2.078 2.213
H 0.328 2.470 0.511
H 1.227 1.119 -1.535
H -0.635 -0.692 -1.930

16
C[S@](=O)[C@H]1O[C@H]1OC(F)(F)F conformer 3, 2.49 kcal/mol
C 0.265 2.136 1.920
S 1.270 0.902 1.078
O 1.541 1.435 -0.265
C -0.096 -0.294 1.020
O -1.197 -0.017 0.155
C -0.386 -1.134 -0.128
O 0.455 -1.055 -1.227
C -0.090 -1.478 -2.391
F -0.450 -2.766 -2.329
F -1.175 -0.788 -2.719
F 0.815 -1.341 -3.333
H -0.577 2.381 1.276
H -0.064 1.758 2.886
H 0.906 3.003 2.055
H -0.347 -0.646 2.018
H -0.872 -2.096 -0.017

16
C[S@](=O)[C@H]1O[C@H]1OC(F)(F)F conformer 4, 2.87 kcal/mol
C -1.891 -0.974 -0.299
S -2.093 0.799 -0.460
O -1.760 1.192 -1.846
C -0.693 1.369 0.559
O -0.157 0.545 1.604
C 0.669 0.870 0.510
O 0.971 -0.160 -0.374
C 2.169 -0.754 -0.159
F 2.276 -1.757 -1.003
F 2.283 -1.215 1.083
F 3.182 0.088 -0.361
H -1.783 -1.226 0.754
H -1.028 -1.293 -0.873
H -2.806 -1.402 -0.700
H -0.848 2.408 0.829
H 1.511 1.510 0.736

### C[S@](=O)[C@H]1O[C@@H]1OC(F)(F)F

1: C1-S2-C4-O5 57°; O5-C6-O7-C8 95°; C6-O7-C8-F9 62° | 0.00
2: C1-S2-C4-O5 58°; O5-C6-O7-C8 -170°; C6-O7-C8-F9 180° | 1.24
3: C1-S2-C4-O5 -160°; O5-C6-O7-C8 97°; C6-O7-C8-F9 63° | 3.06
4: C1-S2-C4-O5 -161°; O5-C6-O7-C8 -162°; C6-O7-C8-F9 61° | 3.80

16
C[S@](=O)[C@H]1O[C@@H]1OC(F)(F)F conformer 1, 0.00 kcal/mol
C -0.020 -1.625 2.505
S -1.167 -1.457 1.135
O -0.730 -2.401 0.085
C -0.557 0.172 0.643
O 0.834 0.266 0.324
C -0.104 0.333 -0.723
O -0.295 1.591 -1.289
C 0.448 1.833 -2.397
F 0.149 0.993 -3.387
F 1.750 1.715 -2.159
F 0.190 3.062 -2.791
H 0.990 -1.540 2.112
H -0.189 -2.608 2.934
H -0.226 -0.850 3.243
H -0.980 1.014 1.179
H -0.092 -0.498 -1.415

16
C[S@](=O)[C@H]1O[C@@H]1OC(F)(F)F conformer 2, 1.24 kcal/mol
C 0.589 -2.830 -0.660
S 1.153 -1.481 0.380
O 0.483 -1.634 1.690
C 0.234 -0.212 -0.513
O -1.189 -0.388 -0.583
C -0.698 0.610 0.248
O -1.009 1.891 -0.230
C -0.386 2.899 0.413
F -0.766 4.031 -0.139
F -0.685 2.932 1.711
F 0.943 2.801 0.321
H -0.498 -2.849 -0.629
H 0.956 -2.680 -1.674
H 1.004 -3.742 -0.241
H 0.706 0.184 -1.404
H -0.839 0.468 1.311

16
C[S@](=O)[C@H]1O[C@@H]1OC(F)(F)F conformer 3, 3.06 kcal/mol
C 2.197 -1.321 0.741
S 1.183 -1.827 -0.656
O 2.096 -2.036 -1.795
C 0.456 -0.195 -0.859
O -0.775 -0.160 -1.591
C -0.808 0.132 -0.223
O -0.987 1.470 0.124
C -2.266 1.815 0.407
F -2.726 1.161 1.476
F -2.289 3.105 0.659
F -3.091 1.550 -0.599
H 1.558 -1.055 1.582
H 2.813 -2.179 0.996
H 2.828 -0.487 0.441
H 1.163 0.592 -1.103
H -1.353 -0.566 0.400

16
C[S@](=O)[C@H]1O[C@@H]1OC(F)(F)F conformer 4, 3.80 kcal/mol
C 1.853 -0.387 -1.208
S 0.740 0.857 -1.876
O 1.546 2.064 -2.138
C -0.091 1.103 -0.301
O -1.385 1.717 -0.375
C -1.326 0.389 0.004
O -1.672 0.192 1.351
C -1.271 -0.988 1.862
F 0.060 -1.125 1.823
F -1.666 -1.053 3.112
F -1.780 -2.026 1.193
H 2.402 0.037 -0.370
H 1.283 -1.263 -0.902
H 2.539 -0.645 -2.011
H 0.543 1.461 0.504
H -1.775 -0.333 -0.667